# Calculated isomers of C9H14O2SSi (isolated molecules, 298.15 K, from a machine-learned potential, ±2 kJ/mol)

| isomer | enthalpy above the lowest of these (kJ/mol) |
| --- | --- |
| Cc1cc(C(=O)O)c([Si](C)(C)C)s1 | 0.0 |
| CC(=O)Oc1ccc([Si](C)(C)C)s1 | 82.6 |